## Conformers, computed (gas phase, atoms numbered as in the SMILES, hydrogens last, machine-learned potential, ±0.1 kcal/mol)

### COc1ccc(/C=C/C=C\C=C\O)cc1

conformer  shape                                                                                               relative energy (kcal/mol)
1          C1-O2-C3-C4 1°; C5-C6-C7-C8 -176°; C7-C8-C9-C10 -180°; C9-C10-C11-C12 180°; C11-C12-O13-H27 0°      0.00
2          C1-O2-C3-C4 0°; C5-C6-C7-C8 6°; C7-C8-C9-C10 -180°; C9-C10-C11-C12 180°; C11-C12-O13-H27 0°         0.23
3          C1-O2-C3-C4 -179°; C5-C6-C7-C8 3°; C7-C8-C9-C10 -179°; C9-C10-C11-C12 -180°; C11-C12-O13-H27 -180°  0.96
4          C1-O2-C3-C4 1°; C5-C6-C7-C8 -3°; C7-C8-C9-C10 180°; C9-C10-C11-C12 -180°; C11-C12-O13-H27 180°      1.12
5          C1-O2-C3-C4 0°; C5-C6-C7-C8 -170°; C7-C8-C9-C10 39°; C9-C10-C11-C12 -176°; C11-C12-O13-H27 1°       3.16

### COc1ccc(/C=C/C=C/C=C\S(C)(=O)=O)cc1

conformer  shape                                                                                              relative energy (kcal/mol)
1          C1-O2-C3-C4 0°; C5-C6-C7-C8 179°; C7-C8-C9-C10 180°; C9-C10-C11-C12 -178°; C11-C12-S13-C14 88°     0.00
2          C1-O2-C3-C4 180°; C5-C6-C7-C8 179°; C7-C8-C9-C10 -179°; C9-C10-C11-C12 178°; C11-C12-S13-C14 -91°  0.14
3          C1-O2-C3-C4 0°; C5-C6-C7-C8 -5°; C7-C8-C9-C10 179°; C9-C10-C11-C12 176°; C11-C12-S13-C14 -84°      0.14
4          C1-O2-C3-C4 -180°; C5-C6-C7-C8 7°; C7-C8-C9-C10 20°; C9-C10-C11-C12 -179°; C11-C12-S13-C14 87°     2.93

### COc1ccc(/C=C/C=C\C=C/S(C)(=O)=O)cc1

conformer  shape                                                                                               relative energy (kcal/mol)
1          C1-O2-C3-C4 179°; C5-C6-C7-C8 3°; C7-C8-C9-C10 -179°; C9-C10-C11-C12 175°; C11-C12-S13-C14 -78°     0.00
2          C1-O2-C3-C4 -179°; C5-C6-C7-C8 4°; C7-C8-C9-C10 -179°; C9-C10-C11-C12 -176°; C11-C12-S13-C14 80°    0.00
3          C1-O2-C3-C4 1°; C5-C6-C7-C8 -176°; C7-C8-C9-C10 -178°; C9-C10-C11-C12 -177°; C11-C12-S13-C14 93°    0.10
4          C1-O2-C3-C4 180°; C5-C6-C7-C8 -177°; C7-C8-C9-C10 -180°; C9-C10-C11-C12 174°; C11-C12-S13-C14 -78°  0.21

### COc1ccc(/C=C/C=C/C=C/S)cc1

conformer  shape                                                                                             relative energy (kcal/mol)
1          C1-O2-C3-C4 0°; C5-C6-C7-C8 176°; C7-C8-C9-C10 180°; C9-C10-C11-C12 180°; C11-C12-S13-H27 1°      0.00
2          C1-O2-C3-C4 -179°; C5-C6-C7-C8 174°; C7-C8-C9-C10 180°; C9-C10-C11-C12 -180°; C11-C12-S13-H27 1°  0.20
3          C1-O2-C3-C4 0°; C5-C6-C7-C8 -178°; C7-C8-C9-C10 180°; C9-C10-C11-C12 180°; C11-C12-S13-H27 157°   0.23
4          C1-O2-C3-C4 0°; C5-C6-C7-C8 -169°; C7-C8-C9-C10 26°; C9-C10-C11-C12 -180°; C11-C12-S13-H27 0°     3.32